Computed proton affinities (isolated molecules, 298.15 K, ±0.4 kcal/mol)

CC(=O)c1cc(CN)on1:

ion formed: atom, proton affinity (kcal/mol)
- CC(=O)c1cc(C[NH3+])on1: N, 209.5
- CC(=O)c1cc(CN)o[nH+]1: N, 207.5
- CC(=[OH+])c1cc(CN)on1: O, 199.7

C=CCC(C)(C)C#N:

- C=CCC(C)(C)C#[NH+]: N, 195.2

O=[N+]([O-])CC=NC[N+](=O)[O-]:

- O=[N+]([O-])CC=[NH+]C[N+](=O)[O-]: N, 198.7

CNc1nnc[nH]1:

- CNc1[nH]cn[nH+]1: N, 230.4
- C[NH2+]c1nnc[nH]1: N, 200.6

C#CCC(O)OC:

- C#CCC(O)[OH+]C: O, 193.7

CC(O)CC#N:

- CC(O)CC#[NH+]: N, 192.4
- CC([OH2+])CC#N: O, 181.0